# Conformers, calculated (isolated molecules, atoms numbered as in the SMILES, hydrogens last, machine-learned potential, ±0.4 kJ/mol)

## CC(C)c1ccc(C(C)C)s1

conformer  shape                                energy above the lowest (kJ/mol)
1          C1-C2-C4-C5 -118°; C6-C7-C8-C9 119°  0.00
2          C1-C2-C4-C5 -73°; C6-C7-C8-C9 117°   2.87
3          C1-C2-C4-C5 62°; C6-C7-C8-C9 62°     5.94

## CC(C)c1ccc(C(N)=O)s1

conformer  shape                                                   energy above the lowest (kJ/mol)
1          C1-C2-C4-C5 118°; C6-C7-C8-N9 8°; C7-C8-N9-H21 21°      0.00
2          C1-C2-C4-C5 -117°; C6-C7-C8-N9 180°; C7-C8-N9-H21 180°  0.31
3          C1-C2-C4-C5 62°; C6-C7-C8-N9 8°; C7-C8-N9-H21 171°      1.97
4          C1-C2-C4-C5 62°; C6-C7-C8-N9 180°; C7-C8-N9-H21 0°      2.68

## CC(C)c1ccc(CO)s1

conformer  shape                                                    energy above the lowest (kJ/mol)
1          C1-C2-C4-C5 113°; C6-C7-C8-O9 117°; C7-C8-O9-H22 -49°    0.00
2          C1-C2-C4-C5 -68°; C6-C7-C8-O9 118°; C7-C8-O9-H22 -50°    2.60
3          C1-C2-C4-C5 -58°; C6-C7-C8-O9 -124°; C7-C8-O9-H22 -171°  8.93
4          C1-C2-C4-C5 117°; C6-C7-C8-O9 1°; C7-C8-O9-H22 -179°     9.31
5          C1-C2-C4-C5 -62°; C6-C7-C8-O9 0°; C7-C8-O9-H22 180°      12.30

## CC(C)c1ccc(Cc2ccccc2)s1

conformer  shape                                                    energy above the lowest (kJ/mol)
1          C1-C2-C4-C5 -118°; C6-C7-C8-C9 118°; C7-C8-C9-C10 -44°   0.00
2          C1-C2-C4-C5 116°; C6-C7-C8-C9 -117°; C7-C8-C9-C10 58°    0.12
3          C1-C2-C4-C5 115°; C6-C7-C8-C9 -116°; C7-C8-C9-C10 -116°  0.23
4          C1-C2-C4-C5 121°; C6-C7-C8-C9 0°; C7-C8-C9-C10 90°       0.34
5          C1-C2-C4-C5 111°; C6-C7-C8-C9 11°; C7-C8-C9-C10 78°      0.66

## CCc1ccc(C(=O)O)s1

conformer  shape                                                   energy above the lowest (kJ/mol)
1          C1-C2-C3-C4 112°; C5-C6-C7-O8 -180°; C6-C7-O9-H18 180°  0.00
2          C1-C2-C3-C4 111°; C5-C6-C7-O8 0°; C6-C7-O9-H18 -180°    0.27
3          C1-C2-C3-C4 100°; C5-C6-C7-O8 176°; C6-C7-O9-H18 -2°    22.50
4          C1-C2-C3-C4 112°; C5-C6-C7-O8 -7°; C6-C7-O9-H18 -4°     24.25

## CCc1ccc(C=O)s1

conformer  shape                               energy above the lowest (kJ/mol)
1          C1-C2-C3-C4 112°; C5-C6-C7-O8 180°  0.00
2          C1-C2-C3-C4 110°; C5-C6-C7-O8 -1°   5.27